## Calculated conformers (isolated molecules, atoms numbered as in the SMILES, hydrogens last, from a machine-learned potential, ±0.1 kcal/mol)

### N[C@@H](C(=O)NCOc1ccccc1)C1CC1

conformer: shape | relative energy (kcal/mol)
- 1: H17-N1-C2-C3 165°; N1-C2-C3-O4 162°; C2-C3-N5-C6 176°; C3-N5-C6-O7 -120°; N5-C6-O7-C8 69° | 0.00
- 2: H17-N1-C2-C3 70°; N1-C2-C3-O4 -160°; C2-C3-N5-C6 -179°; C3-N5-C6-O7 121°; N5-C6-O7-C8 -70° | 0.36
- 3: H17-N1-C2-C3 -82°; N1-C2-C3-O4 163°; C2-C3-N5-C6 -174°; C3-N5-C6-O7 120°; N5-C6-O7-C8 -72° | 0.39
- 4: H17-N1-C2-C3 -165°; N1-C2-C3-O4 43°; C2-C3-N5-C6 -179°; C3-N5-C6-O7 119°; N5-C6-O7-C8 -71° | 1.84
- 5: H17-N1-C2-C3 71°; N1-C2-C3-O4 -160°; C2-C3-N5-C6 -178°; C3-N5-C6-O7 92°; N5-C6-O7-C8 70° | 2.16

### C=C[C@@H](O/C=C\[Si](C)(C)C)c1ccc(OC)cc1

- 1: C1-C2-C3-O4 -130°; C2-C3-O4-C5 -169°; C3-O4-C5-C6 -171°; C5-C6-Si7-C8 -64°; C2-C3-C11-C12 94° | 0.00
- 2: C1-C2-C3-O4 -2°; C2-C3-O4-C5 -172°; C3-O4-C5-C6 -170°; C5-C6-Si7-C8 55°; C2-C3-C11-C12 109° | 0.05
- 3: C1-C2-C3-O4 3°; C2-C3-O4-C5 -159°; C3-O4-C5-C6 -155°; C5-C6-Si7-C8 66°; C2-C3-C11-C12 133° | 0.43
- 4: C1-C2-C3-O4 123°; C2-C3-O4-C5 -68°; C3-O4-C5-C6 159°; C5-C6-Si7-C8 -172°; C2-C3-C11-C12 63° | 0.60
- 5: C1-C2-C3-O4 122°; C2-C3-O4-C5 -71°; C3-O4-C5-C6 163°; C5-C6-Si7-C8 -178°; C2-C3-C11-C12 -152° | 0.85

### COCC(=O)N(C)COc1ccccc1

- 1: C1-O2-C3-C4 64°; O2-C3-C4-O5 -129°; C3-C4-N6-C7 2°; C4-N6-C8-O9 122°; N6-C8-O9-C10 -72° | 0.00
- 2: C1-O2-C3-C4 -65°; O2-C3-C4-O5 115°; C3-C4-N6-C7 -6°; C4-N6-C8-O9 123°; N6-C8-O9-C10 -69° | 0.86
- 3: C1-O2-C3-C4 65°; O2-C3-C4-O5 -128°; C3-C4-N6-C7 -180°; C4-N6-C8-O9 94°; N6-C8-O9-C10 -74° | 1.03
- 4: C1-O2-C3-C4 65°; O2-C3-C4-O5 -124°; C3-C4-N6-C7 176°; C4-N6-C8-O9 83°; N6-C8-O9-C10 174° | 1.55
- 5: C1-O2-C3-C4 -64°; O2-C3-C4-O5 130°; C3-C4-N6-C7 175°; C4-N6-C8-O9 94°; N6-C8-O9-C10 -178° | 1.77

### C=C[C@@H](CF)OC(=O)COc1ccccc1

- 1: C1-C2-C3-C4 -119°; C2-C3-C4-F5 -62°; C2-C3-O6-C7 151°; C3-O6-C7-O8 -4°; O6-C7-C9-O10 -27° | 0.00
- 2: C1-C2-C3-C4 126°; C2-C3-C4-F5 -65°; C2-C3-O6-C7 82°; C3-O6-C7-O8 7°; O6-C7-C9-O10 20° | 0.26
- 3: C1-C2-C3-C4 119°; C2-C3-C4-F5 54°; C2-C3-O6-C7 155°; C3-O6-C7-O8 4°; O6-C7-C9-O10 25° | 0.29
- 4: C1-C2-C3-C4 113°; C2-C3-C4-F5 180°; C2-C3-O6-C7 122°; C3-O6-C7-O8 -4°; O6-C7-C9-O10 -164° | 0.55
- 5: C1-C2-C3-C4 118°; C2-C3-C4-F5 54°; C2-C3-O6-C7 157°; C3-O6-C7-O8 1°; O6-C7-C9-O10 -177° | 1.26

### CC(=O)/C=N\C(=O)CC(N)=O

- 1: C1-C2-C4-N5 169°; C4-N5-C6-O7 -92°; N5-C6-C8-C9 -144°; C6-C8-C9-N10 -39°; C8-C9-N10-H18 17°; hydrogen bond N10-H···O7 2.02 Å | 0.00
- 2: C1-C2-C4-N5 164°; C4-N5-C6-O7 -86°; N5-C6-C8-C9 133°; C6-C8-C9-N10 37°; C8-C9-N10-H18 -14°; hydrogen bond N10-H···O7 2.01 Å | 0.57
- 3: C1-C2-C4-N5 -165°; C4-N5-C6-O7 86°; N5-C6-C8-C9 166°; C6-C8-C9-N10 -66°; C8-C9-N10-H18 17°; hydrogen bond N10-H···O3 2.15 Å | 1.27

### C#C[C@@H]1CO[C@@]2(C(=O)OC)SCCC[C@@]2(NC)C1

- 1: O5-C6-C7-O8 -135°; C6-C7-O9-C10 176°; C14-C15-N16-C17 56°; hydrogen bond N16-H···O8 2.04 Å | 0.00
- 2: O5-C6-C7-O8 -11°; C6-C7-O9-C10 -176°; C14-C15-N16-C17 -53°; C2 on C3 equatorial; C7 on C6 axial; S11 on C6 equatorial; C14 on C15 axial; N16 on C15 equatorial; O5 on C6 axial; C7 on C6 equatorial; N16 on C15 axial; C18 on C15 equatorial | 1.87
- 3: O5-C6-C7-O8 -175°; C6-C7-O9-C10 176°; C14-C15-N16-C17 60°; hydrogen bond N16-H···O8 2.12 Å | 2.46
- 4: O5-C6-C7-O8 -164°; C6-C7-O9-C10 175°; C14-C15-N16-C17 68°; hydrogen bond N16-H···O8 2.18 Å | 2.70